## Tautomers, computed (isolated molecules, 298.15 K, ±1.9 kJ/mol)

| tautomer A | tautomer B | ΔH (A to B) (kJ/mol) | ΔG (A to B) (kJ/mol) |
| --- | --- | --- | --- |
| Nc1cc([N+](=O)[O-])ccn1 | N=c1cc([N+](=O)[O-])cc[nH]1 | 58.6 | 58.6 |
| Nc1ccnc(C(=O)O)c1 | N=c1cc[nH]c(C(=O)O)c1 | 71.6 | 70.6 |
| Nc1ccnc(C2CC2)c1 | N=c1cc[nH]c(C2CC2)c1 | 74.0 | 72.8 |